Calculated geometry (gas phase, Å, at the energy minimum)

36
C10H18N5OPS
H 3.27 -1.28 -0.16
N 0.56 -1.89 -0.75
N 2.14 -0.31 1.28
H -3.23 1.53 0.80
O -1.41 -2.65 -1.72
C -3.64 0.69 1.35
H 3.39 3.15 2.08
C -2.11 -2.66 -4.00
C -0.42 0.80 1.20
H 1.62 2.17 -0.25
H -3.67 0.91 2.41
N -1.87 -2.98 -5.09
H 0.61 -2.57 -0.01
C 1.37 -0.81 -0.97
H 2.85 -0.61 1.93
H -2.65 -1.22 -2.57
C -1.14 -0.37 1.85
H 3.53 3.66 0.39
C 2.54 -0.48 -0.11
C 3.24 2.83 1.04
H 3.00 0.41 -0.55
N -0.24 -0.72 -2.43
H -0.54 -1.27 1.80
P 1.27 1.04 1.90
H -1.34 -0.17 2.90
H -4.66 0.50 1.00
N 0.92 -0.10 -1.96
S -2.70 -0.81 1.04
H -0.95 1.73 1.40
C 1.79 2.43 0.80
H -3.32 -2.86 -2.31
C -2.45 -2.29 -2.62
H 1.12 3.26 1.04
H 3.92 2.00 0.85
C -0.42 -1.76 -1.67
H -0.39 0.68 0.11

Structure: CC[P@@](CCSC)NCc1nnc(OCC#N)[nH]1

25
C8H11BrN2O3
O -2.45 -1.67 -3.54
H -0.94 1.10 2.49
H 0.66 0.90 3.21
C 1.92 -0.28 1.10
N -2.12 -1.02 -0.92
N -1.37 -1.18 -3.21
H 0.05 2.55 0.70
C -1.17 -0.83 -1.88
C -0.33 -0.08 0.07
C 0.96 1.94 0.72
C -1.61 -0.57 0.26
O -0.43 -0.96 -3.99
H -0.29 -0.53 2.80
H -2.18 -0.63 1.17
Br 1.71 -2.17 1.52
O 1.08 0.07 -1.94
C -0.05 -0.26 -1.31
H -3.02 -1.42 -1.09
H 2.40 -0.25 0.13
H 1.42 1.99 -0.27
C 0.60 0.50 1.10
H 0.95 -0.18 -2.87
C -0.03 0.48 2.48
H 2.60 0.12 1.86
H 1.64 2.37 1.45

Structure: CC(C)(CBr)c1c[nH]c([N+](=O)[O-])c1O

15
C4H6ClF3O
F 0.26 1.66 -1.79
O 0.52 -0.47 0.92
F -1.33 2.84 -0.94
C -0.31 -0.61 -0.16
C -0.47 1.85 -0.67
C 1.54 -1.45 0.99
H -1.97 0.42 -1.02
F 0.37 2.30 0.26
H 2.19 -1.15 1.81
C -1.21 0.60 -0.27
H 1.12 -2.43 1.19
Cl -1.38 -2.07 0.01
H 0.25 -0.80 -1.08
H 2.11 -1.48 0.06
H -1.69 0.78 0.69

Structure: CO[C@@H](Cl)CC(F)(F)F

26
C11H9NO4S
O 0.32 2.71 4.61
C 1.60 1.96 2.17
C -0.65 -0.76 -0.04
C 2.11 1.53 0.98
H 2.79 0.44 -1.42
H 1.43 -1.19 -2.70
C 1.08 -0.78 -1.76
H -1.33 -0.75 -3.89
C 1.37 0.61 0.20
O -2.07 -2.97 -1.29
S -1.13 -2.36 -2.18
H -2.69 -0.67 -2.71
O -0.23 -3.15 -2.95
H -1.64 0.79 3.43
H 3.07 1.88 0.61
C -0.24 1.93 3.89
C -0.17 -1.21 -1.24
O -1.42 1.39 4.17
H 2.12 2.67 2.81
C 1.83 0.11 -1.04
C 0.35 1.46 2.58
N -0.37 0.60 1.90
H -2.62 -1.99 -3.91
H -1.59 -1.11 0.36
C -2.04 -1.32 -3.28
C 0.12 0.17 0.71

Structure: CS(=O)(=O)c1ccc2ccc(C(=O)O)nc2c1

25
C8H14NPS
N -0.93 1.92 -0.98
S 0.49 2.69 -2.97
H -0.93 0.29 1.12
P -0.85 -0.90 -0.98
H 2.40 0.11 2.67
C 1.81 -1.81 0.81
C 1.33 0.01 2.47
H 1.49 0.26 0.36
C 1.09 -0.49 1.05
H -3.12 -0.73 -1.84
C -2.67 -0.73 -0.84
H 2.88 -1.70 0.97
H -3.06 -1.60 -0.30
H -0.75 3.99 -1.29
H -2.95 0.18 -0.32
C -0.42 -0.61 0.79
C 0.32 1.01 -2.70
H 1.65 -2.18 -0.20
C -0.51 2.98 -1.60
H 0.80 0.28 -3.33
H 0.86 0.98 2.64
H 1.44 -2.57 1.51
C -0.46 0.78 -1.60
H 0.93 -0.70 3.20
H -0.82 -1.45 1.36

Structure: CC(C)C[P@@](C)c1cscn1

28
C12H12BNO2
N -1.15 -0.89 -6.22
H 2.02 1.49 2.96
B 0.02 1.54 0.85
H 0.56 0.85 -3.74
O -1.18 1.95 0.35
H -1.74 -2.74 -3.34
H 0.54 -1.22 3.06
C -0.92 -0.91 -5.09
C -0.87 -1.97 -1.53
H -1.26 -2.77 -0.91
O 1.00 2.47 0.99
H -0.41 1.69 3.49
H 0.70 3.34 0.70
C 0.15 0.07 -3.11
C -0.10 -0.97 -0.93
C 0.10 0.80 3.82
C 1.55 0.68 3.51
H -1.82 1.23 0.27
C 0.15 -1.01 0.51
H 2.19 0.18 4.23
H 0.22 -2.01 0.94
H 1.07 0.80 -1.33
H -0.27 0.39 4.75
C 0.27 0.05 1.33
C -1.14 -1.96 -2.89
C -0.64 -0.93 -3.68
C 0.42 0.04 -1.75
C 0.56 -0.18 2.77

Structure: N#Cc1ccc(/C=C(\B(O)O)C2CC2)cc1